# Conformers (computed, isolated molecules, atoms numbered as in the SMILES, hydrogens last, ±0.4 kJ/mol)

## NC/C=C\C=C\F

conformer: shape, energy above the lowest (kJ/mol)
- 1: H8-N1-C2-C3 65°; N1-C2-C3-C4 -125°; C3-C4-C5-C6 -180°, 0.00
- 2: H8-N1-C2-C3 62°; N1-C2-C3-C4 113°; C3-C4-C5-C6 -180°, 0.34
- 3: H8-N1-C2-C3 -55°; N1-C2-C3-C4 -64°; C3-C4-C5-C6 -177°, 4.40
- 4: H8-N1-C2-C3 176°; N1-C2-C3-C4 127°; C3-C4-C5-C6 180°, 5.78

## C#CCC=[N+]=[N-]

- 1: C2-C3-C4-N5 98°, 0.00
- 2: C2-C3-C4-N5 -2°, 0.09

## CN(/C=C\C#N)CC(=O)O

- 1: C1-N2-C3-C4 160°; C1-N2-C7-C8 -79°; N2-C7-C8-O9 2°; C7-C8-O10-H18 177°, 0.00
- 2: C1-N2-C3-C4 -9°; C1-N2-C7-C8 -72°; N2-C7-C8-O9 -6°; C7-C8-O10-H18 179°, 5.36
- 3: C1-N2-C3-C4 161°; C1-N2-C7-C8 -77°; N2-C7-C8-O9 167°; C7-C8-O10-H18 -176°, 7.66

## C=C(C)[C@H](C=O)/C=C/P(C)C

- 1: C1-C2-C4-C5 96°; C2-C4-C5-O6 108°; C2-C4-C7-C8 138°; C7-C8-P9-C10 -130°, 0.00
- 2: C1-C2-C4-C5 104°; C2-C4-C5-O6 101°; C2-C4-C7-C8 -118°; C7-C8-P9-C10 -128°, 0.57
- 3: C1-C2-C4-C5 106°; C2-C4-C5-O6 100°; C2-C4-C7-C8 -114°; C7-C8-P9-C10 135°, 0.62
- 4: C1-C2-C4-C5 -102°; C2-C4-C5-O6 -106°; C2-C4-C7-C8 -106°; C7-C8-P9-C10 132°, 0.66
- 5: C1-C2-C4-C5 -105°; C2-C4-C5-O6 -97°; C2-C4-C7-C8 105°; C7-C8-P9-C10 -132°, 6.61

## OCc1cccc(S[C@H]2CCCO2)c1

- 1: H15-O1-C2-C3 55°; O1-C2-C3-C4 65°; C6-C7-S8-C9 -125°; C7-S8-C9-C10 174°, 0.00
- 2: H15-O1-C2-C3 -178°; O1-C2-C3-C4 -92°; C6-C7-S8-C9 113°; C7-S8-C9-C10 -57°, 4.50
- 3: H15-O1-C2-C3 -179°; O1-C2-C3-C4 8°; C6-C7-S8-C9 106°; C7-S8-C9-C10 -59°, 4.82
- 4: H15-O1-C2-C3 -171°; O1-C2-C3-C4 30°; C6-C7-S8-C9 -72°; C7-S8-C9-C10 -57°, 5.64
- 5: H15-O1-C2-C3 171°; O1-C2-C3-C4 136°; C6-C7-S8-C9 -76°; C7-S8-C9-C10 -59°, 5.77

## COC[C@H](O)/C=C/[N+](=O)[O-]

- 1: C1-O2-C3-C4 176°; O2-C3-C4-O5 -58°; C3-C4-O5-H17 46°; C3-C4-C6-C7 121°; C6-C7-N8-O9 -179°; hydrogen bond O5-H···O2 2.23 Å, 0.00
- 2: C1-O2-C3-C4 -175°; O2-C3-C4-O5 58°; C3-C4-O5-H17 -43°; C3-C4-C6-C7 128°; C6-C7-N8-O9 -2°; hydrogen bond O5-H···O2 2.22 Å, 3.85
- 3: C1-O2-C3-C4 -82°; O2-C3-C4-O5 -53°; C3-C4-O5-H17 37°; C3-C4-C6-C7 116°; C6-C7-N8-O9 0°; hydrogen bond O5-H···O2 2.21 Å, 5.09
- 4: C1-O2-C3-C4 174°; O2-C3-C4-O5 -56°; C3-C4-O5-H17 43°; C3-C4-C6-C7 -109°; C6-C7-N8-O9 -1°; hydrogen bond O5-H···O2 2.19 Å, 7.11
- 5: C1-O2-C3-C4 -175°; O2-C3-C4-O5 57°; C3-C4-O5-H17 -44°; C3-C4-C6-C7 -120°; C6-C7-N8-O9 -1°; hydrogen bond O5-H···O2 2.22 Å, 8.19